Calculated bonds broken and formed (isolated molecules, 298.15 K, bond dissociation enthalpies in kJ/mol, ±3 kJ/mol)

CN(C1OCSC(NCc2nnn[nH]2)C1C(F)(F)F)[Si](C)(C)C + S -> Sc1nnn[nH]1 + CNC1SCOC(N(C)[Si](C)(C)C)C1C(F)(F)F
Broken: C-C in CN(C1OCSC(NCc2nnn[nH]2)C1C(F)(F)F)[Si](C)(C)C 456.1, S-H in S 380.5
Formed: C-S in Sc1nnn[nH]1 398.3, C-H in CNC1SCOC(N(C)[Si](C)(C)C)C1C(F)(F)F 392.1
ΔH = 836.6 - 790.4 = 46.2 kJ/mol